Tautomers, calculated (isolated molecules, 298.15 K, ±1.9 kJ/mol)

tautomer A	tautomer B	ΔH (A to B) (kJ/mol)	ΔG (A to B) (kJ/mol)
CC(O)=C1C=C(c2ccccc2)N=N1	CC(=O)c1cc(-c2ccccc2)[nH]n1	-89	-91
CC(=O)c1cc(-c2ccccc2)n[nH]1	CC(=O)c1cc(-c2ccccc2)[nH]n1	5	5
CC(=O)C1C=C(c2ccccc2)N=N1	CC(=O)c1cc(-c2ccccc2)[nH]n1	-124	-125
C=C(O)c1cc(-c2ccccc2)[nH]n1	CC(=O)c1cc(-c2ccccc2)[nH]n1	-43	-47
C=C(O)c1cc(Br)[nH]n1	CC(=O)c1cc(Br)n[nH]1	-50	-52
C=C(O)c1cc(Br)n[nH]1	CC(=O)c1cc(Br)n[nH]1	-52	-54
CC(=O)C1C=C(Br)N=N1	CC(=O)c1cc(Br)n[nH]1	-133	-132
CC(=O)c1cc(Br)[nH]n1	CC(=O)c1cc(Br)n[nH]1	-7	-6
C=C(O)c1cc(C#N)[nH]n1	CC(=O)c1cc(C#N)n[nH]1	-51	-54
C=C(O)c1cc(C#N)n[nH]1	CC(=O)c1cc(C#N)n[nH]1	-50	-52
CC(=O)C1C=C(C#N)N=N1	CC(=O)c1cc(C#N)n[nH]1	-139	-138
CC(=O)c1cc(C#N)[nH]n1	CC(=O)c1cc(C#N)n[nH]1	-8	-7
C=C(O)C1=CC(C(=C)O)N=N1	CC(=O)c1cc(C(C)=O)[nH]n1	-230	-234
CC(=O)C1=CC(C(C)=O)N=N1	CC(=O)c1cc(C(C)=O)[nH]n1	-144	-143
C=C(O)C1=CC(C(C)=O)N=N1	CC(=O)c1cc(C(C)=O)[nH]n1	-180	-182
CC(=O)C1=CC(=C(C)O)N=N1	CC(=O)c1cc(C(C)=O)[nH]n1	-96	-98
CC(O)=C1C=C(CN)N=N1	CC(=O)c1cc(CN)n[nH]1	-96	-98
CC(=O)C1C=C(CN)N=N1	CC(=O)c1cc(CN)n[nH]1	-129	-129
C=C(O)C1C=C(CN)N=N1	CC(=O)c1cc(CN)n[nH]1	-178	-180
CC(=O)c1cc(CN)[nH]n1	CC(=O)c1cc(CN)n[nH]1	2	2
CC(=O)C1=NN=C(N)C1	CC(=O)c1cc(N)[nH]n1	-50	-50
CC(=O)c1cc(N)n[nH]1	CC(=O)c1cc(N)[nH]n1	12	10
C=C(O)c1cc(N)n[nH]1	CC(=O)c1cc(N)[nH]n1	-43	-47
C=C(O)C1=NN=C(N)C1	CC(=O)c1cc(N)[nH]n1	-85	-91